Calculated conformers of C=C[C@@H](F)S/C=C/O (isolated molecules, atoms numbered as in the SMILES, hydrogens last, machine-learned potential, ±0.4 kJ/mol):

conformer  shape                                                                    energy above the lowest (kJ/mol)
1          C1-C2-C3-F4 -10°; C2-C3-S5-C6 168°; C3-S5-C6-C7 -111°; C6-C7-O8-H15 0°   0.00
2          C1-C2-C3-F4 -8°; C2-C3-S5-C6 166°; C3-S5-C6-C7 98°; C6-C7-O8-H15 0°      0.49
3          C1-C2-C3-F4 123°; C2-C3-S5-C6 174°; C3-S5-C6-C7 96°; C6-C7-O8-H15 0°     3.31
4          C1-C2-C3-F4 123°; C2-C3-S5-C6 -51°; C3-S5-C6-C7 -95°; C6-C7-O8-H15 0°    3.96
5          C1-C2-C3-F4 123°; C2-C3-S5-C6 -50°; C3-S5-C6-C7 -93°; C6-C7-O8-H15 180°  6.89